Calculated geometry and vibrations of CC(=O)[C@@H](C)CCc1ccccc1, C12H16O (gas phase, Å, at the energy minimum)

29
C12H16O
C 1.1264 -0.9034 0.5561
H 1.7120 -1.2855 2.6015
H 1.5051 2.4248 -0.4038
C 1.8212 -1.7538 1.6241
H 1.4013 -2.7574 1.6834
C 1.0717 1.4291 -0.5138
C -3.2060 1.5567 -0.0022
C -1.2735 0.9193 -1.2941
H 1.3179 1.0824 -1.5170
H 1.6257 0.9326 1.5126
C -2.3680 2.1554 0.9343
H -0.7495 -2.1516 -1.2361
C -2.6550 0.9411 -1.1193
C -0.4231 1.5077 -0.3595
H 0.4763 -3.2099 -1.9809
H -3.2982 0.4811 -1.8567
H -0.3453 2.5976 1.4878
H 0.0795 -3.3369 -0.2451
C 1.2555 -1.6204 -0.7770
C 1.7230 0.4978 0.5147
H 0.0622 -0.8423 0.7994
H -0.8484 0.4444 -2.1701
H 2.8848 -1.8400 1.4024
O 2.1658 -1.3832 -1.5426
C 0.2065 -2.6565 -1.0871
H -2.7887 2.6438 1.8022
C -0.9906 2.1293 0.7549
H 2.7890 0.4212 0.2961
H -4.2777 1.5766 0.1357

Harmonic vibrations (cm^-1): 22, 43, 63, 72, 130, 146, 178, 222, 257, 268, 285, 358, 412, 414, 440, 503, 560, 604, 616, 629, 710, 721, 764, 786, 859, 864, 904, 934, 966, 984, 989, 1003, 1005, 1014, 1022, 1050, 1072, 1110, 1115, 1149, 1171, 1187, 1198, 1210, 1234, 1271, 1314, 1330, 1354, 1371, 1380, 1390, 1411, 1414, 1473, 1478, 1483, 1486, 1504, 1505, 1511, 1533, 1632, 1653, 1768, 3034, 3037, 3040, 3042, 3048, 3087, 3104, 3110, 3116, 3119, 3162, 3164, 3166, 3183, 3192, 3205
Zero-point energy: 6.839 eV
Entropy at 298.15 K (vibrations below 60 cm^-1 counted as 60): 478.0 J/(mol K)
Rotational constants (GHz): 1.318, 0.513, 0.464